**Computed bond lengths and angles (gas phase, atoms numbered as in the SMILES, hydrogens last)**

CC(C)(C)c1cnc(C(N)=O)nc1

bond     length (Å)
C1-C2    1.527
C2-C3    1.533
C2-C4    1.533
C2-C5    1.518
C5:C6    1.398
C6:N7    1.329
N7:C8    1.331
C8-C9    1.517
C9-N10   1.353
C9=O11   1.212
C8:N12   1.331
N12:C13  1.336
C13:C5   1.389

angle      value (degrees)
C1-C2-C3   108.7
C1-C2-C4   108.7
C1-C2-C5   111.7
C3-C2-C4   109.5
C3-C2-C5   109.2
C4-C2-C5   109.2
C2-C5-C6   121.2
C2-C5-C13  124.2
C6-C5-C13  114.6
C5-C6-N7   123.8
C6-N7-C8   115.9
N7-C8-C9   116.8
N7-C8-N12  126.2
C9-C8-N12  116.9

CC(C)(C)c1cnc(CO)nc1

bond     length (Å)
C1-C2    1.526
C2-C3    1.533
C2-C4    1.533
C2-C5    1.519
C5:C6    1.400
C6:N7    1.327
N7:C8    1.337
C8-C9    1.505
C9-O10   1.403
C8:N11   1.325
N11:C12  1.340
C12:C5   1.386

angle      value (degrees)
C1-C2-C3   108.6
C1-C2-C4   108.7
C1-C2-C5   111.7
C3-C2-C4   109.4
C3-C2-C5   109.2
C4-C2-C5   109.2
C2-C5-C6   121.1
C2-C5-C12  124.4
C6-C5-C12  114.5
C5-C6-N7   123.8
C6-N7-C8   116.0
N7-C8-C9   117.0
N7-C8-N11  125.9
C9-C8-N11  117.0

CC(C)(C)c1cnc(N)nc1

bond     length (Å)
C1-C2    1.527
C2-C3    1.532
C2-C4    1.532
C2-C5    1.519
C5:C6    1.396
C6:N7    1.327
N7:C8    1.341
C8-N9    1.366
C8:N10   1.335
N10:C11  1.334
C11:C5   1.390

angle      value (degrees)
C1-C2-C3   108.5
C1-C2-C4   108.5
C1-C2-C5   111.6
C3-C2-C4   109.2
C3-C2-C5   109.4
C4-C2-C5   109.6
C2-C5-C6   121.4
C2-C5-C11  124.6
C6-C5-C11  114.1
C5-C6-N7   124.2
C6-N7-C8   115.6
N7-C8-N9   116.6
N7-C8-N10  126.3
N9-C8-N10  117.1